**Proton affinities, computed (gas phase, 298.15 K, from a machine-learned potential, ±2 kJ/mol)**

CC(C)(C)COC(=O)C(N)c1ccccc1:

| ion formed | atom | proton affinity (kJ/mol) |
| --- | --- | --- |
| CC(C)(C)COC(=O)C([NH3+])c1ccccc1 | N | 937 |
| CC(C)(C)COC(=[OH+])C(N)c1ccccc1 | O | 903 |

COCCOC=COC(F)(F)F:

| ion formed | atom | proton affinity (kJ/mol) |
| --- | --- | --- |
| C[OH+]CCOC=COC(F)(F)F | O | 841 |
| COCC[OH+]C=COC(F)(F)F | O | 816 |

CC(C)C1CCN(C(F)(F)F)C1:

| ion formed | atom | proton affinity (kJ/mol) |
| --- | --- | --- |
| CC(C)C1CC[NH+](C(F)(F)F)C1 | N | 873 |

CC(=O)CNS(=O)(=O)c1cccc(C(N)=O)c1:

| ion formed | atom | proton affinity (kJ/mol) |
| --- | --- | --- |
| CC(=O)CNS(=O)(=O)c1cccc(C(N)=[OH+])c1 | O | 908 |
| CC(=[OH+])CNS(=O)(=O)c1cccc(C(N)=O)c1 | O | 867 |

CN(C)CS(=O)(=O)NCc1ccccc1:

| ion formed | atom | proton affinity (kJ/mol) |
| --- | --- | --- |
| C[NH+](C)CS(=O)(=O)NCc1ccccc1 | N | 957 |

Cc1ccc(CNC(=O)CN)cc1:

| ion formed | atom | proton affinity (kJ/mol) |
| --- | --- | --- |
| Cc1ccc(CNC(=[OH+])CN)cc1 | O | 938 |
| Cc1ccc(CNC(=O)C[NH3+])cc1 | N | 934 |

NC1Cc2nsnc2C1:

| ion formed | atom | proton affinity (kJ/mol) |
| --- | --- | --- |
| [NH3+]C1Cc2nsnc2C1 | N | 891 |
| NC1Cc2ns[nH+]c2C1 | N | 876 |

CP(C)CC(=O)ON=CC(F)(F)F:

| ion formed | atom | proton affinity (kJ/mol) |
| --- | --- | --- |
| C[PH+](C)CC(=O)ON=CC(F)(F)F | P | 936 |
| CP(C)CC(=[OH+])ON=CC(F)(F)F | O | 838 |
| CP(C)CC(=O)O[NH+]=CC(F)(F)F | N | 824 |

CC(=O)ON1CCN([N+](=O)[O-])CC1:

| ion formed | atom | proton affinity (kJ/mol) |
| --- | --- | --- |
| CC(=O)O[NH+]1CCN([N+](=O)[O-])CC1 | N | 896 |
| CC(=[OH+])ON1CCN([N+](=O)[O-])CC1 | O | 853 |
| CC(=O)ON1CC[NH+]([N+](=O)[O-])CC1 | N | 819 |
| CC(=O)[OH+]N1CCN([N+](=O)[O-])CC1 | O | 743 |

Cc1cc2cccc(C=O)c2[nH]1:

| ion formed | atom | proton affinity (kJ/mol) |
| --- | --- | --- |
| Cc1cc2cccc(C=[OH+])c2[nH]1 | O | 875 |